**Calculated bonds broken and formed (isolated molecules, 298.15 K, bond dissociation enthalpies in kJ/mol, machine-learned potential, ±2 kJ/mol)**

CCc1ccc(CO)[nH]1 + ammonia (N) -> NCc1ccc(CO)[nH]1 + methane (C); broken C-C in CCc1ccc(CO)[nH]1 311.8, N-H in ammonia (N) 448.6; formed C-N in NCc1ccc(CO)[nH]1 300.4, C-H in methane (C) 438.0; ΔH 760.4 - 738.4 = 22.0 kJ/mol

CS(=O)(=O)Oc1ccc(CO)o1 + chlorine (ClCl) -> CS(=O)(=O)Oc1ccc(C(O)Cl)o1 + hydrogen chloride (Cl); broken C-H in CS(=O)(=O)Oc1ccc(CO)o1 343.1, Cl-Cl in chlorine (ClCl) 242.0; formed C-Cl in CS(=O)(=O)Oc1ccc(C(O)Cl)o1 284.1, H-Cl in hydrogen chloride (Cl) 431.1; ΔH 585.1 - 715.2 = -130.1 kJ/mol